**Conformers of COCCO/C=C/C(C)(C)C, calculated (isolated molecules, atoms numbered as in the SMILES, hydrogens last, from a machine-learned potential, ±0.4 kJ/mol)**

conformer,shape,energy above the lowest (kJ/mol)
1,C1-O2-C3-C4 -180°; O2-C3-C4-O5 -180°; C3-C4-O5-C6 -180°; C4-O5-C6-C7 0°; C6-C7-C8-C9 0°,0.0
2,C1-O2-C3-C4 -79°; O2-C3-C4-O5 78°; C3-C4-O5-C6 179°; C4-O5-C6-C7 2°; C6-C7-C8-C9 123°,2.7
3,C1-O2-C3-C4 178°; O2-C3-C4-O5 179°; C3-C4-O5-C6 -82°; C4-O5-C6-C7 0°; C6-C7-C8-C9 -122°,5.1
4,C1-O2-C3-C4 -173°; O2-C3-C4-O5 76°; C3-C4-O5-C6 -77°; C4-O5-C6-C7 168°; C6-C7-C8-C9 -120°,5.7
5,C1-O2-C3-C4 -177°; O2-C3-C4-O5 73°; C3-C4-O5-C6 -82°; C4-O5-C6-C7 -171°; C6-C7-C8-C9 -119°,6.2